## Computed bonds broken and formed (isolated molecules, 298.15 K, bond dissociation enthalpies in kJ/mol, from a machine-learned potential, ±1.8 kJ/mol)

CSC(C)(O)O + hydrogen sulfide, S → methanethiol, CS + CC(O)(O)S; broken C-S in CSC(C)(O)O 313, S-H in hydrogen sulfide, S 380; formed C-S in methanethiol, CS 311, S-H in CC(O)(O)S 370; ΔH 693 - 681 = 12 kJ/mol